Bond strengths (computed, gas phase, 298.15 K, ±2 kJ/mol)

CSCNCO

{"bond": "O-H", "radicals_formed": "CSCNC[O] + hydrogen atom, [H]", "bond_dissociation_enthalpy_kj_per_mol": 443}
{"bond": "N-H", "radicals_formed": "CSC[N]CO + hydrogen atom, [H]", "bond_dissociation_enthalpy_kj_per_mol": 406}
{"bond": "C-H", "radicals_formed": "CSCN[CH]O + hydrogen atom, [H]", "bond_dissociation_enthalpy_kj_per_mol": 394}
{"bond": "C-H", "radicals_formed": "[CH2]SCNCO + hydrogen atom, [H]", "bond_dissociation_enthalpy_kj_per_mol": 392}
{"bond": "C-O", "radicals_formed": "[CH2]NCSC + hydroxyl radical, [OH]", "bond_dissociation_enthalpy_kj_per_mol": 386}
{"bond": "C-H", "radicals_formed": "CS[CH]NCO + hydrogen atom, [H]", "bond_dissociation_enthalpy_kj_per_mol": 375}
{"bond": "C-N", "radicals_formed": "CSC[NH] + [CH2]O", "bond_dissociation_enthalpy_kj_per_mol": 356}
{"bond": "C-N", "radicals_formed": "[CH2]SC + [NH]CO", "bond_dissociation_enthalpy_kj_per_mol": 323}
{"bond": "C-S", "radicals_formed": "methyl radical, [CH3] + OCNC[S]", "bond_dissociation_enthalpy_kj_per_mol": 308}
{"bond": "C-S", "radicals_formed": "C[S] + [CH2]NCO", "bond_dissociation_enthalpy_kj_per_mol": 278}

CSCNCOC(C)=O

{"bond": "C-O", "radicals_formed": "CSCNC[O] + acetyl radical, C[C]=O", "bond_dissociation_enthalpy_kj_per_mol": 422}
{"bond": "N-H", "radicals_formed": "CSC[N]COC(C)=O + hydrogen atom, [H]", "bond_dissociation_enthalpy_kj_per_mol": 418}
{"bond": "C-H", "radicals_formed": "[CH2]C(=O)OCNCSC + hydrogen atom, [H]", "bond_dissociation_enthalpy_kj_per_mol": 412}
{"bond": "C-H", "radicals_formed": "CSCN[CH]OC(C)=O + hydrogen atom, [H]", "bond_dissociation_enthalpy_kj_per_mol": 411}
{"bond": "C-H", "radicals_formed": "[CH2]SCNCOC(C)=O + hydrogen atom, [H]", "bond_dissociation_enthalpy_kj_per_mol": 394}
{"bond": "C-C", "radicals_formed": "CSCNCO[C]=O + methyl radical, [CH3]", "bond_dissociation_enthalpy_kj_per_mol": 390}
{"bond": "C-H", "radicals_formed": "CS[CH]NCOC(C)=O + hydrogen atom, [H]", "bond_dissociation_enthalpy_kj_per_mol": 376}
{"bond": "C-N", "radicals_formed": "CSC[NH] + [CH2]OC(C)=O", "bond_dissociation_enthalpy_kj_per_mol": 368}
{"bond": "C-O", "radicals_formed": "[CH2]NCSC + CC([O])=O", "bond_dissociation_enthalpy_kj_per_mol": 364}
{"bond": "C-N", "radicals_formed": "[CH2]SC + CC(=O)OC[NH]", "bond_dissociation_enthalpy_kj_per_mol": 334}
{"bond": "C-S", "radicals_formed": "methyl radical, [CH3] + CC(=O)OCNC[S]", "bond_dissociation_enthalpy_kj_per_mol": 305}
{"bond": "C-S", "radicals_formed": "C[S] + [CH2]NCOC(C)=O", "bond_dissociation_enthalpy_kj_per_mol": 280}

CSCNCS(C)(=O)=O

{"bond": "C-H", "radicals_formed": "[CH2]S(=O)(=O)CNCSC + hydrogen atom, [H]", "bond_dissociation_enthalpy_kj_per_mol": 437}
{"bond": "N-H", "radicals_formed": "CSC[N]CS(C)(=O)=O + hydrogen atom, [H]", "bond_dissociation_enthalpy_kj_per_mol": 411}
{"bond": "C-H", "radicals_formed": "[CH2]SCNCS(C)(=O)=O + hydrogen atom, [H]", "bond_dissociation_enthalpy_kj_per_mol": 394}
{"bond": "C-H", "radicals_formed": "CS[CH]NCS(C)(=O)=O + hydrogen atom, [H]", "bond_dissociation_enthalpy_kj_per_mol": 374}
{"bond": "C-H", "radicals_formed": "CSCN[CH]S(C)(=O)=O + hydrogen atom, [H]", "bond_dissociation_enthalpy_kj_per_mol": 373}
{"bond": "C-N", "radicals_formed": "CSC[NH] + [CH2]S(C)(=O)=O", "bond_dissociation_enthalpy_kj_per_mol": 365}
{"bond": "C-N", "radicals_formed": "[CH2]SC + CS(=O)(=O)C[NH]", "bond_dissociation_enthalpy_kj_per_mol": 327}
{"bond": "C-S", "radicals_formed": "methyl radical, [CH3] + CS(=O)(=O)CNC[S]", "bond_dissociation_enthalpy_kj_per_mol": 310}
{"bond": "C-S", "radicals_formed": "C[S] + [CH2]NCS(C)(=O)=O", "bond_dissociation_enthalpy_kj_per_mol": 280}
{"bond": "C-S", "radicals_formed": "CSCNC[S](=O)=O + methyl radical, [CH3]", "bond_dissociation_enthalpy_kj_per_mol": 280}
{"bond": "C-S", "radicals_formed": "[CH2]NCSC + C[S](=O)=O", "bond_dissociation_enthalpy_kj_per_mol": 276}